## Deprotonation enthalpies, computed (gas phase, 298.15 K, ±0.5 kcal/mol)

### C#CCC(C)(C)C(=O)OC

ion formed: atom | deprotonation enthalpy (kcal/mol)
- [C-]#CCC(C)(C)C(=O)OC: C | 375.7

### C=Cc1cccc(C=CCC(=O)O)c1

- C=Cc1cccc(C=CCC(=O)[O-])c1: O | 338.3
- C=Cc1cccc(C=C[CH-]C(=O)O)c1: C | 342.5

### C=CC(C(F)F)S(C)=O

- C=C[C-](C(F)F)S(C)=O: C | 349.5
- C=CC(C(F)F)S([CH2-])=O: C | 364.9

### C#CC1CCCC(C(N)=O)N1

- C#CC1CCCC(C([NH-])=O)N1: N | 357.0
- C#CC1CCCC(C(N)=O)[N-]1: N | 369.3
- [C-]#CC1CCCC(C(N)=O)N1: C | 370.8
- C#CC1CCC[C-](C(N)=O)N1: C | 371.6

### COc1nc(CN)cs1

- COc1nc(C[NH-])cs1: N | 389.7